**Geometry, calculated (gas phase, Å, at the energy minimum)**

21
C7H9NO2S2
H 3.634 -1.981 -1.239
C -0.827 0.875 0.869
C -1.962 -1.117 -0.705
S 2.081 -0.254 1.509
H -2.505 -2.059 -0.724
H -3.252 2.927 1.150
O -2.152 2.120 -0.690
C -1.895 1.856 0.458
H -2.571 -0.341 -1.162
H 3.964 -1.797 1.360
C 3.226 -1.295 0.760
H -1.027 -1.238 -1.248
S -1.640 -0.769 1.033
H 1.581 -0.537 -2.051
C 1.912 -0.604 -1.025
O -2.550 2.368 1.506
C 1.300 0.059 0.002
H -0.486 1.101 1.878
N 0.246 0.968 -0.078
H -0.102 1.094 -1.019
C 3.024 -1.377 -0.584

Structure: CS[C@@H](Nc1cccs1)C(=O)O

29
C13H12BrFS2
H 1.953 -3.618 0.003
C 1.050 -0.582 -0.650
C -0.036 -1.941 0.991
C 0.008 1.417 -1.661
H 2.608 -2.663 1.313
H -0.883 2.602 3.188
H -0.383 2.837 1.499
H -1.990 -1.307 1.585
C 3.401 -2.228 -0.568
Br -0.345 0.700 -3.480
C -1.139 -1.111 0.946
S -2.533 1.750 1.773
H 1.900 -0.371 -1.283
C -0.067 0.264 -0.697
S -1.058 2.809 -1.300
C -2.398 0.888 0.161
H -3.279 0.242 0.170
H -0.226 1.235 2.271
H -0.035 -2.798 1.652
H -2.749 1.265 -1.940
C 4.323 -1.904 -1.272
F 1.276 1.914 -1.706
H 5.138 -1.622 -1.891
C 2.273 -2.609 0.275
C -1.178 0.007 0.105
C -0.826 2.141 2.204
C 1.081 -1.678 0.191
H -3.345 2.536 -0.857
C -2.539 1.826 -1.026

Structure: C#CCc1ccc2c(c1)[C@@](F)(Br)SC[C@@H]2SC